Distorted molecules: calculated positions (Å), displacements from the relaxed shape (Å), forces (meV/Å, ±9) and work on the way back, half of force times distance (meV); atoms in the order of the SMILES, hydrogens last

## C=C(C)CC(=O)N(C)CC(F)(F)F

atom  x (Å)   y (Å)   z (Å)   dx (Å)  dy (Å)  dz (Å)  Fx (meV/Å)  Fy (meV/Å)  Fz (meV/Å)  work (meV)
C1    -2.018  -0.290  1.957   0.011   0.118   -0.022  -3211       -10982      6996        743
C2    -1.866  0.253   0.905   -0.069  -0.059  0.025   1919        7658        -7889       391
C3    -1.597  1.784   1.029   -0.023  -0.009  0.111   3218        -5391       -19206      1079
C4    -1.855  -0.404  -0.436  -0.089  -0.078  0.052   1144        5158        -1936       302
C5    -0.557  0.023   -1.152  -0.081  0.033   0.070   3997        -97         -2667       257
O6    -0.410  0.809   -2.136  0.037   -0.016  -0.027  -1767       -1735       3065        60
N7    0.700   -0.649  -0.791  0.042   0.024   0.032   -3734       828         436         62
C8    0.908   -1.661  0.218   0.199   0.004   -0.021  -18460      10642       6617        1885
C9    1.849   -0.225  -1.418  -0.049  0.071   0.033   2699        -3928       580         196
C10   2.737   0.575   -0.595  0.005   -0.050  -0.007  2083        4644        1968        118
F11   3.880   0.975   -1.170  0.046   -0.029  0.071   -316        -78         -1765       69
F12   2.191   1.809   -0.119  0.125   0.086   0.113   -249        -1897       -1202       165
F13   3.200   0.044   0.492   0.070   0.022   -0.053  -480        -1998       1922        90
H14   -2.109  -0.021  2.940   -0.035  -0.081  -0.012  152         1366        1941        70
H15   -2.342  -1.448  1.821   -0.150  0.028   -0.111  942         2219        776         83
H16   -2.272  2.341   0.212   0.037   0.035   -0.083  1134        -1093       1889        77
H17   -1.697  2.155   1.808   -0.048  -0.018  -0.127  -1110       5822        13046       854
H18   -0.414  2.009   0.337   0.179   -0.045  -0.183  -3288       -430        2755        537
H19   -2.537  0.122   -1.145  0.014   0.020   -0.035  -173        -512        788         20
H20   -1.975  -1.408  -0.531  -0.038  -0.010  -0.121  -413        -2931       399         2
H21   1.507   -2.182  -0.044  0.004   0.193   -0.052  13522       -11386      -4754       948
H22   -0.167  -2.257  0.298   0.059   -0.046  0.003   2670        850         -534        -58
H23   0.808   -1.209  1.235   -0.105  0.011   0.024   1451        -547        -608        86
H24   1.728   0.232   -2.289  0.054   -0.001  0.085   -1131       2330        -3501       180
H25   2.455   -1.168  -1.763  -0.048  0.009   -0.100  -600        1488        881         23

Sum of the work: 8236 meV. Energy above the relaxed shape: 7621 meV

## Cc1ccc(C(=O)C[S@@](C)=O)cc1

atom  x (Å)   y (Å)   z (Å)   dx (Å)  dy (Å)  dz (Å)  Fx (meV/Å)  Fy (meV/Å)  Fz (meV/Å)  work (meV)
C1    1.021   -1.509  -3.721  -0.020  0.019   0.001   -1656       -356        -620        -13
C2    0.841   -0.957  -2.363  -0.049  0.061   -0.045  -2824       -1927       3339        65
C3    1.798   -0.155  -1.805  -0.007  -0.055  -0.012  -8350       -3370       4506        -95
C4    1.641   0.173   -0.515  -0.015  -0.223  -0.005  1667        3841        1700        445
C5    0.517   -0.028  0.273   -0.072  0.002   -0.016  5252        2610        2254        204
C6    0.624   0.525   1.655   0.146   0.000   -0.003  -8962       -9063       -3736       649
O7    1.098   1.427   2.063   -0.050  -0.050  0.044   7479        10584       3625        372
C8    -0.444  -0.060  2.577   0.039   0.037   -0.071  -1328       -4068       1743        163
S9    -2.224  0.471   2.640   -0.028  -0.069  0.044   2055        2254        -362        114
C10   -1.781  2.354   2.432   0.026   0.069   -0.015  -171        -3827       1490        145
O11   -2.820  0.076   1.376   -0.007  -0.047  0.060   -1107       -746        -1107       12
C12   -0.386  -0.899  -0.046  -0.059  0.048   0.178   2293        -2096       -7648       799
C13   -0.206  -1.424  -1.360  -0.032  0.004   0.159   -787        -1421       -4212       325
H14   2.051   -1.605  -3.929  -0.039  0.002   0.071   1198        -212        -212        31
H15   0.617   -0.853  -4.516  0.055   -0.005  -0.088  -59         -294        445         20
H16   0.552   -2.504  -3.806  -0.026  0.002   0.032   130         474         -101        3
H17   2.516   0.076   -2.294  -0.125  -0.148  0.106   8973        3107        -5801       1098
H18   2.390   0.930   -0.137  0.032   -0.178  -0.036  -778        -1081       13          -84
H19   -0.103  0.101   3.636   0.022   -0.028  -0.016  -244        -398        -930        -10
H20   -0.692  -1.233  2.377   -0.098  -0.061  -0.150  1014        2517        861         191
H21   -1.339  2.422   1.492   -0.006  -0.046  0.006   956         331         -1223       14
H22   -1.193  2.379   3.319   -0.044  -0.204  0.058   766         1143        358         123
H23   -2.721  2.758   2.501   0.036   -0.051  -0.007  -1943       1473        224         73
H24   -1.160  -1.151  0.441   0.024   0.101   0.082   -5351       -1796       3584        8
H25   -0.955  -2.261  -1.877  -0.058  -0.130  0.036   1778        2323        1810        170

Sum of the work: 4824 meV. Energy above the relaxed shape: 4712 meV

## C=C[C@@H](OC(=O)CP(C)C)c1ccccc1

atom  x (Å)   y (Å)   z (Å)   dx (Å)  dy (Å)  dz (Å)  Fx (meV/Å)  Fy (meV/Å)  Fz (meV/Å)  work (meV)
C1    -0.465  1.670   -3.142  -0.033  0.018   0.061   882         1230        -1959       63
C2    -1.358  1.014   -2.477  -0.027  0.017   -0.005  4364        -2374       1843        84
C3    -0.917  -0.081  -1.534  0.117   0.024   -0.029  -7055       -451        1523        440
O4    0.403   -0.335  -1.515  0.010   -0.006  -0.010  1111        2779        -1079       -3
C5    0.767   -1.488  -1.111  -0.021  0.069   -0.006  304         -4589       1348        166
O6    -0.004  -2.412  -0.863  -0.025  0.038   -0.024  583         970         -207        -14
C7    2.233   -1.643  -0.927  -0.041  0.008   0.061   2285        -877        -3223       149
P8    2.977   -1.008  0.611   0.013   0.003   -0.013  -475        317         1245        11
C9    2.686   0.793   0.469   0.004   0.001   0.037   1656        3           -1793       30
C10   1.567   -1.351  1.766   -0.030  0.066   -0.014  -906        -1168       -815        19
C11   -1.530  0.238   -0.058  -0.038  0.026   0.043   3207        2542        -3811       110
C12   -2.141  -0.703  0.620   0.021   0.046   -0.033  -2515       -1014       4639        126
C13   -2.598  -0.483  2.015   -0.063  -0.007  0.049   3660        5359        -5657       273
C14   -2.319  0.804   2.511   -0.086  0.047   -0.023  348         -2095       234         67
C15   -1.543  1.717   1.769   0.023   -0.004  -0.015  -216        2842        1279        18
C16   -1.227  1.516   0.457   -0.025  0.065   -0.014  298         -1260       302         47
H17   -0.773  2.388   -3.872  -0.032  -0.046  0.009   -93         525         -186        11
H18   0.567   1.429   -3.154  -0.053  0.013   -0.010  762         -159        314         23
H19   -2.309  1.251   -2.583  0.073   0.000   -0.040  -4363       619         -46         158
H20   -1.604  -0.991  -1.748  -0.085  0.035   0.083   1756        942         -267        69
H21   2.804   -1.083  -1.828  0.041   0.007   -0.045  -1209       -1076       1953        72
H22   2.543   -2.775  -1.075  -0.006  -0.075  -0.008  -867        2280        523         85
H23   1.682   1.021   0.229   0.033   -0.012  0.042   -1090       209         -370        27
H24   3.360   1.158   -0.367  0.023   -0.022  -0.019  -776        -144        938         16
H25   2.934   1.323   1.362   -0.019  0.045   -0.007  392         131         688         3
H26   0.576   -0.869  1.500   -0.073  0.084   -0.004  1106        -685        -49         69
H27   1.770   -1.032  2.761   -0.111  0.039   -0.013  516         271         762         28
H28   1.479   -2.475  1.789   0.019   0.022   -0.032  -310        1100        41          -8
H29   -2.341  -1.632  0.203   0.023   0.085   -0.013  -91         -1570       -778        63
H30   -3.009  -1.205  2.518   0.043   0.023   -0.026  -2357       -3693       2796        129
H31   -2.547  0.895   3.557   -0.028  -0.071  0.002   -12         828         204         29
H32   -1.235  2.738   2.207   0.099   0.056   -0.014  -665        -1845       -391        82
H33   -0.610  2.206   -0.104  0.081   0.003   0.014   -233        52          -2          9

Sum of the work: 2452 meV. Energy above the relaxed shape: 2417 meV

## O=C(/C=C\C(F)F)C[N+](=O)[O-]

atom  x (Å)   y (Å)   z (Å)   dx (Å)  dy (Å)  dz (Å)  Fx (meV/Å)  Fy (meV/Å)  Fz (meV/Å)  work (meV)
O1    -0.838  0.781   -1.367  0.000   0.000   0.000   -8          -11         -25         0
C2    -0.549  0.630   -0.202  0.000   0.000   0.000   9           90          50          0
C3    0.706   0.002   0.268   0.000   0.000   0.000   -20         16          43          0
C4    1.507   -0.736  -0.506  0.000   0.000   0.000   8           -25         -18         0
C5    1.277   -1.077  -1.946  0.000   0.000   0.000   5           25          8           0
F6    1.767   -2.327  -2.161  0.000   0.000   0.000   3           -16         -6          0
F7    1.996   -0.229  -2.726  0.000   0.000   0.000   4           -5          0           0
C8    -1.509  1.174   0.854   0.000   0.000   0.000   607         2292        510         0
N9    -1.432  0.386   2.112   0.000   0.000   0.000   25          118         74          0
O10   -0.883  0.898   3.075   0.000   0.000   0.000   11          -27         19          0
O11   -1.898  -0.742  2.074   0.000   0.000   0.000   -1          13          -46         0
H12   0.973   0.151   1.307   0.000   0.000   0.000   2           0           -16         0
H13   2.413   -1.159  -0.091  0.000   0.000   0.000   4           6           1           0
H14   0.242   -1.047  -2.265  0.000   0.000   0.000   -7          3           -4          0
H15   -1.225  2.303   1.121   0.026   0.102   0.024   -640        -2558       -607        146
H16   -2.522  1.095   0.476   0.000   0.000   0.000   0           80          15          0

Sum of the work: 146 meV. Energy above the relaxed shape: 162 meV

## CN(C)CC=[N+]=[N-]

atom  x (Å)   y (Å)   z (Å)   dx (Å)  dy (Å)  dz (Å)  Fx (meV/Å)  Fy (meV/Å)  Fz (meV/Å)  work (meV)
C1    -0.344  -0.491  -1.898  -0.026  0.044   -0.014  -674        -3410       1628        78
N2    -0.572  -0.213  -0.453  -0.005  0.033   0.030   -627        63          -882        11
C3    -0.201  -1.388  0.377   -0.016  -0.007  0.039   -82         3709        189         9
C4    0.179   0.979   -0.102  0.011   0.027   -0.011  -689        76          -337        1
C5    -0.100  1.508   1.235   0.079   0.085   -0.048  -3355       576         -1110       81
N6    0.542   1.169   2.268   -0.120  -0.073  0.015   -1900       960         -3644       -52
N7    1.361   1.121   2.978   -0.066  0.035   -0.107  5179        -1347       5885        509
H8    -0.593  0.330   -2.511  0.037   0.020   -0.015  -470        859         -576        -4
H9    -0.950  -1.467  -2.182  -0.056  -0.059  0.000   991         2158        393         91
H10   0.703   -0.768  -2.037  -0.042  -0.029  0.051   306         93          -311        16
H11   -0.831  -2.120  0.043   -0.076  0.136   0.011   -1175       -2376       -603        120
H12   0.837   -1.552  0.226   -0.051  0.064   -0.020  1155        -824        105         57
H13   -0.429  -1.139  1.420   -0.025  0.036   0.037   201         -245        -258        12
H14   -0.056  1.784   -0.813  0.021   0.050   -0.003  -4          -366        57          9
H15   1.218   0.785   -0.168  -0.040  -0.004  -0.022  1609        -169        -228        29
H16   -1.099  1.790   1.505   0.041   -0.031  -0.056  -465        243         -308        5

Sum of the work: 972 meV. Energy above the relaxed shape: 1018 meV